Electron affinities of radicals, calculated (isolated molecules, 298.15 K, ±0.6 kcal/mol)

radical	anion	electron affinity (kcal/mol)
[CH2]C(=O)ON1CCC(CO)CC1=O	[CH2-]C(=O)ON1CCC(CO)CC1=O	55.9
CC(=O)ON1CCC(C[O])CC1=O	CC(=O)ON1CCC(C[O-])CC1=O	55.9
CC(=O)ON1CCC(CO)[CH]C1=O	CC(=O)ON1CCC(CO)[CH-]C1=O	47.7
[CH2]C(=O)ON1CCC(Cc2ccccc2)CC1=O	[CH2-]C(=O)ON1CCC(Cc2ccccc2)CC1=O	52.9
CC(=O)ON1CCC(Cc2ccccc2)[CH]C1=O	CC(=O)ON1CCC(Cc2ccccc2)[CH-]C1=O	44.2